## Computed isomers (gas phase, 298.15 K)

### C8H15NO (±0.02 eV)

| isomer | ΔH relative to the lowest isomer listed (eV) |
| --- | --- |
| CC(=O)N1CCC(C)CC1 | 0.000 |
| CC(=O)NC[C@@H](C)C1CC1 | 0.856 |
| CN(C)C(=O)CC1CCC1 | 1.247 |
| CCC(=O)N(C)CC1CC1 | 1.252 |
| C=C[C@@H](OC=N)C(C)(C)C | 1.393 |

### C10H16O2 (±0.01 eV)

| isomer | ΔH relative to the lowest isomer listed (eV) |
| --- | --- |
| COC(=O)/C=C/C=C/C(C)(C)C | 0.000 |
| COC(=O)/C=C\C=C\C(C)(C)C | 0.055 |
| COC(=O)/C=C/C=C\C(C)(C)C | 0.181 |
| COC(=O)/C=C\C=C/C(C)(C)C | 0.286 |

### C6H7N3O2S (±0.01 eV)

| isomer | ΔH relative to the lowest isomer listed (eV) |
| --- | --- |
| CC(=O)c1n[nH]c(/C=N\O)c1S | 0.000 |
| CC(=O)c1n[nH]c(/C=N/O)c1S | 0.060 |